Proton affinities of Cc1ccc(C2C=CCOO2)cc1 (computed, isolated molecules, 298.15 K, ±0.02 eV):

ion formed: atom, proton affinity (eV)
Cc1ccc(C2C=CCO[OH+]2)cc1: O, 8.364
Cc1ccc(C2C=CC[OH+]O2)cc1: O, 8.253